Tautomers, computed (gas phase, 298.15 K, ±0.4 kcal/mol)

tautomer A	tautomer B	ΔH (A to B) (kcal/mol)	ΔG (A to B) (kcal/mol)	B at equilibrium (%)
C#CC=NCNC(C)=O	C#CC=NCNC(=C)O	23.5	24.2	<1
C#CC=NCNC(C)=O	C#CC=NCN=C(C)O	10.8	11.6	<1
NC(=O)c1csc(N)n1	N=C(O)c1csc(N)n1	12.4	12.8	<1
NC(=O)c1csc(N)n1	N=C(O)c1csc(=N)[nH]1	26.1	26.5	<1
NC(=O)c1csc(N)n1	N=c1[nH]c(C(N)=O)cs1	11.2	11.0	<1
O=CCC(=O)C(F)(F)F	O=CC=C(O)C(F)(F)F	-5.4	-3.8	>99
O=CCC(=O)C(F)(F)F	O=C(C=CO)C(F)(F)F	-5.8	-4.5	>99
CCSc1nonc1O	CCSc1no[nH]c1=O	7.0	6.9	<1
COC(=O)C(N)C1CC1	COC(O)=C(N)C1CC1	25.4	25.4	<1
COC(=O)C(N)C1CC1	COC(O)C(N)=C1CC1	31.1	30.9	<1
COC(=O)C(N)C1CC1	COC(O)C(=N)C1CC1	17.6	17.9	<1
N#CCOCC=O	N#CCOC=CO	6.0	5.7	<1
CC(=O)OC1COOC1	C=C(O)OC1COOC1	26.4	27.1	<1